# Calculated heats of reaction (isolated molecules, 298.15 K, machine-learned potential, ±2 kJ/mol)

| reaction | type | heat of reaction (kJ/mol) | Gibbs energy of reaction (kJ/mol) | log10 K |
| --- | --- | --- | --- | --- |
| COC1CCC1C + [H][H] → CCCCCOC | opening of the four-membered ring with hydrogen | -122.2 | -93.8 | 16.4 |
| c1ncc2ccoc2n1 + O[N+](=O)[O-] → O=[N+]([O-])c1ncc2ccoc2n1 + O | nitration of the aromatic ring with nitric acid | -100.3 | -95.0 | 16.6 |
| CC(C)(S)CBr + ClCl → CC(S)(CCl)CBr + Cl | chlorination of a saturated carbon | -119.0 | -115.7 | 20.3 |